Distorted molecules, computed positions (Å) and forces (eV/Å, ±0.009). Atoms in the order of the SMILES, hydrogens last

O=C(O)C[C@H]1CCC=C[C@@H]1c1ccc(F)cc1:

Energy above the relaxed shape: 0.54 eV

O1: at (-1.07, 0.18, 3.31); force (-0.58, 0.59, -0.34)
C2: at (-1.79, 0.63, 2.44); force (-0.61, -0.24, -0.11)
O3: at (-2.93, 1.35, 2.69); force (0.99, -0.33, 1.69)
C4: at (-1.60, 0.45, 0.95); force (0.96, -0.89, 1.58)
C5: at (-0.58, -0.63, 0.68); force (1.31, 0.33, -1.49)
C6: at (-1.11, -1.99, 0.94); force (-0.18, -1.93, 2.55)
C7: at (-0.02, -3.09, 0.84); force (1.01, 1.67, -1.11)
C8: at (0.77, -2.91, -0.47); force (-0.88, 1.55, -0.07)
C9: at (0.64, -1.79, -1.25); force (0.75, -1.36, 1.49)
C10: at (-0.16, -0.57, -0.84); force (0.72, 0.42, 0.77)
C11: at (0.61, 0.73, -1.14); force (0.08, -1.23, 0.61)
C12: at (1.90, 0.91, -0.62); force (0.15, -0.83, 0.65)
C13: at (2.58, 2.10, -0.85); force (1.38, 0.30, 0.41)
C14: at (1.98, 3.08, -1.64); force (0.86, -0.46, 0.43)
F15: at (2.67, 4.20, -1.89); force (-0.22, 0.00, -0.05)
C16: at (0.74, 2.89, -2.19); force (0.45, 0.89, -0.11)
C17: at (0.07, 1.73, -1.91); force (-2.19, -1.00, -0.55)
H18: at (-2.94, 1.44, 3.68); force (-0.20, -0.01, -1.29)
H19: at (-2.54, 0.23, 0.49); force (-0.84, -0.05, -0.41)
H20: at (-1.23, 1.37, 0.62); force (0.26, 1.32, -0.68)
H21: at (0.34, -0.48, 1.29); force (-0.68, 0.04, -0.28)
H22: at (-1.93, -2.25, 0.28); force (-0.27, 0.07, -0.43)
H23: at (-1.53, -2.04, 1.99); force (0.32, 0.08, -1.11)
H24: at (-0.41, -4.08, 0.81); force (-0.70, -0.80, 0.22)
H25: at (0.68, -3.05, 1.70); force (-0.35, 0.08, -0.30)
H26: at (1.39, -3.73, -0.76); force (0.21, -0.03, -0.24)
H27: at (1.24, -1.69, -2.14); force (-0.18, -0.11, -0.09)
H28: at (-1.06, -0.59, -1.42); force (-0.62, 0.30, -0.42)
H29: at (2.38, 0.12, 0.01); force (-0.57, 0.84, -0.75)
H30: at (3.62, 2.24, -0.43); force (-1.33, 0.01, -0.59)
H31: at (0.33, 3.65, -2.80); force (-0.32, 0.42, -0.34)
H32: at (-0.98, 1.55, -2.31); force (1.29, 0.35, 0.36)

Bond to hydrogen, length, relaxed length, force on H away from its neighbour:
O3–H18 0.99 0.97 -1.28
C4–H19 1.07 1.10 0.93
C4–H20 1.05 1.09 1.47
C5–H21 1.11 1.10 -0.71
C6–H22 1.08 1.09 0.45
C6–H23 1.13 1.09 -1.15
C7–H24 1.06 1.10 0.99
C7–H25 1.11 1.09 -0.45
C8–H26 1.07 1.09 0.21
C9–H27 1.08 1.08 -0.04
C10–H28 1.07 1.10 0.74
C12–H29 1.12 1.08 -1.26
C13–H30 1.13 1.07 -1.44
C16–H31 1.06 1.08 0.62
C17–H32 1.14 1.08 -1.37

C#CCCC(=O)C(=O)CC=O:

Energy above the relaxed shape: 0.38 eV

C1: at (1.23, 1.69, -3.98); force (-0.21, -1.61, 1.86)
C2: at (1.12, 0.88, -3.08); force (0.18, 1.25, -1.91)
C3: at (0.99, -0.09, -2.04); force (-2.06, 1.18, 2.34)
C4: at (0.54, 0.64, -0.69); force (-0.29, -2.52, -1.09)
C5: at (0.35, -0.36, 0.44); force (0.02, 0.45, -1.73)
O6: at (0.52, -1.55, 0.31); force (0.03, -0.16, 0.43)
C7: at (-0.09, 0.25, 1.75); force (-0.03, -2.07, 0.53)
O8: at (0.15, 1.37, 2.02); force (0.49, 2.53, 0.25)
C9: at (-0.75, -0.69, 2.70); force (-0.30, -0.65, 1.01)
C10: at (-2.09, -1.09, 2.16); force (0.23, -1.89, 1.51)
O11: at (-2.52, -0.74, 1.12); force (-0.75, 1.01, -1.86)
H12: at (1.34, 2.36, -4.75); force (0.12, 0.89, -0.95)
H13: at (0.23, -0.84, -2.23); force (-0.02, -0.16, -0.34)
H14: at (1.89, -0.58, -1.85); force (1.49, -0.88, 0.20)
H15: at (1.24, 1.34, -0.38); force (1.16, 1.37, 0.41)
H16: at (-0.41, 1.13, -0.82); force (-0.35, 0.33, -0.16)
H17: at (-0.16, -1.62, 2.81); force (-0.25, 0.40, -0.10)
H18: at (-0.90, -0.26, 3.70); force (0.27, 0.03, -0.45)
H19: at (-2.66, -1.85, 2.75); force (0.26, 0.51, 0.07)

Bond to hydrogen, length, relaxed length, force on H away from its neighbour:
C1–H12 1.03 1.06 1.31
C3–H13 1.08 1.09 0.18
C3–H14 1.04 1.09 1.74
C4–H15 1.04 1.10 1.83
C4–H16 1.08 1.09 0.48
C9–H17 1.11 1.09 -0.48
C9–H18 1.10 1.09 -0.43
C10–H19 1.12 1.10 -0.44

FC(F)(F)O/C=C/Cl:

Energy above the relaxed shape: 4.52 eV

F1: at (-0.66, -2.58, 1.00); force (0.25, 4.18, -1.02)
C2: at (-0.45, -1.13, 0.93); force (3.83, -5.17, 2.39)
F3: at (0.74, -1.04, 2.00); force (-2.29, 0.27, -3.39)
F4: at (-1.37, -0.58, 1.68); force (-0.11, 0.50, -2.15)
O5: at (-0.04, -0.78, -0.39); force (-1.91, 0.95, 5.71)
C6: at (0.25, 0.73, -0.29); force (-3.16, -12.26, 4.90)
C7: at (0.51, 1.06, -1.36); force (3.10, 6.26, -17.50)
Cl8: at (0.80, 2.75, -1.49); force (0.45, 1.03, -0.49)
H9: at (0.16, 1.06, 0.56); force (-0.61, 3.75, 8.58)
H10: at (0.41, 0.58, -2.43); force (0.46, 0.50, 2.96)

Bond to hydrogen, length, relaxed length, force on H away from its neighbour:
C6–H9 0.92 1.09 9.37
C7–H10 1.18 1.08 -2.93

Brc1cncs1:

Energy above the relaxed shape: 1.14 eV

Br1: at (0.67, 2.73, 0.56); force (0.16, 0.81, -0.02)
C2: at (0.23, 0.98, 0.22); force (2.55, 1.88, 6.49)
C3: at (-0.11, 0.39, -0.82); force (-3.00, -0.89, -6.98)
N4: at (-0.42, -0.91, -0.64); force (-2.02, 0.09, -8.50)
C5: at (-0.17, -1.40, 0.42); force (1.95, 0.77, 5.68)
S6: at (0.42, -0.19, 1.50); force (0.46, 0.76, 1.52)
H7: at (-0.32, 0.91, -1.81); force (0.35, -0.95, 1.27)
H8: at (-0.26, -2.37, 0.74); force (-0.45, -2.46, 0.54)

Bond to hydrogen, length, relaxed length, force on H away from its neighbour:
C3–H7 1.14 1.08 -1.60
C5–H8 1.03 1.08 2.54

CN(C)C(=S)CC=O:

Energy above the relaxed shape: 3.19 eV

C1: at (0.91, -0.54, 1.28); force (-0.94, -0.91, -5.26)
N2: at (0.75, 0.40, 0.03); force (-4.92, -4.14, 3.83)
C3: at (1.85, 0.91, -0.45); force (3.53, 8.36, 5.75)
C4: at (-0.44, 0.63, -0.51); force (0.57, 1.57, -2.44)
S5: at (-0.65, 1.60, -1.92); force (0.45, -0.75, 1.22)
C6: at (-1.61, -0.04, 0.02); force (-4.55, 3.81, 4.76)
C7: at (-1.85, -1.31, -0.50); force (1.19, -7.35, -3.25)
O8: at (-1.73, -2.46, 0.02); force (-0.66, 3.60, -0.17)
H9: at (1.78, -1.12, 0.92); force (-0.78, -0.26, 0.88)
H10: at (1.16, 0.09, 2.02); force (0.70, 1.73, 2.80)
H11: at (-0.06, -1.07, 1.37); force (1.26, 0.00, 0.36)
H12: at (2.12, 0.65, -1.32); force (1.82, -2.06, -6.93)
H13: at (2.76, 0.78, 0.26); force (-1.59, 0.30, -1.09)
H14: at (1.58, 2.20, -0.53); force (1.28, -3.29, -0.04)
H15: at (-2.61, 0.62, -0.32); force (2.68, -1.48, 0.74)
H16: at (-1.70, -0.05, 1.23); force (0.36, 0.02, -2.79)
H17: at (-1.91, -1.41, -1.66); force (-0.40, 0.85, 1.62)

Bond to hydrogen, length, relaxed length, force on H away from its neighbour:
C1–H9 1.11 1.09 -0.76
C1–H10 1.00 1.09 3.33
C1–H11 1.11 1.08 -1.07
C3–H12 0.95 1.08 7.45
C3–H13 1.16 1.09 -1.95
C3–H14 1.32 1.09 -3.47
C6–H15 1.25 1.08 -3.14
C6–H16 1.21 1.09 -2.81
C7–H17 1.17 1.10 -1.66

C[S@](=O)[C@@H]1C=C1[Si](C)(C)C:

Energy above the relaxed shape: 0.16 eV

C1: at (-3.10, -2.54, 0.47); force (0.03, 0.00, 0.01)
S2: at (-2.35, -0.98, -0.01); force (-0.01, 0.01, -0.03)
O3: at (-2.08, -1.09, -1.47); force (0.00, 0.00, 0.02)
C4: at (-0.79, -1.24, 0.84); force (0.01, -0.03, 0.00)
C5: at (-0.43, -0.41, 2.01); force (0.00, -0.01, 0.01)
C6: at (0.13, -0.02, 0.90); force (-0.01, 0.03, -0.02)
Si7: at (1.16, 1.01, -0.25); force (0.10, 0.04, -0.04)
C8: at (2.11, 2.25, 0.77); force (0.01, -0.02, -0.01)
C9: at (2.30, -0.16, -1.14); force (0.00, 0.02, -0.01)
C10: at (-0.02, 1.84, -1.43); force (1.18, 1.17, -1.65)
H11: at (-2.47, -3.35, 0.11); force (0.00, 0.00, 0.00)
H12: at (-4.08, -2.59, 0.00); force (-0.02, 0.00, -0.02)
H13: at (-3.20, -2.57, 1.55); force (0.00, 0.00, 0.01)
H14: at (-0.38, -2.23, 0.67); force (-0.01, 0.01, 0.00)
H15: at (-0.56, -0.29, 3.07); force (0.00, 0.00, 0.01)
H16: at (1.44, 2.89, 1.34); force (-0.01, 0.01, 0.01)
H17: at (2.79, 1.76, 1.46); force (-0.01, 0.01, -0.01)
H18: at (2.71, 2.90, 0.12); force (-0.01, -0.01, 0.01)
H19: at (2.91, 0.38, -1.87); force (-0.01, -0.01, 0.02)
H20: at (2.97, -0.67, -0.45); force (0.00, 0.00, 0.00)
H21: at (1.72, -0.91, -1.68); force (-0.01, -0.01, -0.01)
H22: at (-0.65, 1.09, -1.90); force (0.03, 0.03, -0.09)
H23: at (0.59, 2.43, -2.28); force (-1.32, -1.28, 1.86)
H24: at (-0.66, 2.55, -0.91); force (0.05, 0.04, -0.08)

Bond to hydrogen, length, relaxed length, force on H away from its neighbour:
C1–H11 1.09 1.09 0.00
C1–H12 1.09 1.09 0.03
C1–H13 1.09 1.09 0.01
C4–H14 1.08 1.08 -0.01
C5–H15 1.07 1.07 0.01
C8–H16 1.09 1.09 0.02
C8–H17 1.09 1.09 -0.02
C8–H18 1.10 1.10 -0.02
C9–H19 1.09 1.09 -0.02
C9–H20 1.09 1.09 0.00
C9–H21 1.09 1.09 0.02
C10–H22 1.09 1.09 0.00
C10–H23 1.20 1.08 -2.62
C10–H24 1.09 1.09 -0.04